Conformers (calculated, isolated molecules, atoms numbered as in the SMILES, hydrogens last, ±0.1 kcal/mol)

C#CCCOC(=O)C[S@@](C)=O:

conformer  shape                                                                                       ΔE (kcal/mol)
1          C2-C3-C4-O5 -178°; C3-C4-O5-C6 -173°; C4-O5-C6-O7 -4°; O5-C6-C8-S9 -96°; C6-C8-S9-C10 -69°  0.00
2          C2-C3-C4-O5 54°; C3-C4-O5-C6 74°; C4-O5-C6-O7 2°; O5-C6-C8-S9 63°; C6-C8-S9-C10 58°         0.14
3          C2-C3-C4-O5 59°; C3-C4-O5-C6 81°; C4-O5-C6-O7 -3°; O5-C6-C8-S9 -98°; C6-C8-S9-C10 -71°      0.30
4          C2-C3-C4-O5 -176°; C3-C4-O5-C6 -82°; C4-O5-C6-O7 1°; O5-C6-C8-S9 96°; C6-C8-S9-C10 76°      0.34

C#CCCOC(=O)Cc1ccc(OC)cc1:

conformer  shape                                                                                    ΔE (kcal/mol)
1          C2-C3-C4-O5 176°; C3-C4-O5-C6 80°; C4-O5-C6-O7 4°; O5-C6-C8-C9 82°; C6-C8-C9-C10 80°     0.00
2          C2-C3-C4-O5 53°; C3-C4-O5-C6 73°; C4-O5-C6-O7 7°; O5-C6-C8-C9 73°; C6-C8-C9-C10 77°      0.01
3          C2-C3-C4-O5 175°; C3-C4-O5-C6 81°; C4-O5-C6-O7 5°; O5-C6-C8-C9 85°; C6-C8-C9-C10 78°     0.05
4          C2-C3-C4-O5 -174°; C3-C4-O5-C6 -82°; C4-O5-C6-O7 3°; O5-C6-C8-C9 88°; C6-C8-C9-C10 -98°  0.45
5          C2-C3-C4-O5 -180°; C3-C4-O5-C6 178°; C4-O5-C6-O7 3°; O5-C6-C8-C9 86°; C6-C8-C9-C10 76°   0.58

C#CCOC(=O)CBr:

conformer  shape                                                 ΔE (kcal/mol)
1          C2-C3-O4-C5 -177°; C3-O4-C5-O6 3°; O4-C5-C7-Br8 83°   0.00
2          C2-C3-O4-C5 84°; C3-O4-C5-O6 -1°; O4-C5-C7-Br8 -74°   0.02
3          C2-C3-O4-C5 81°; C3-O4-C5-O6 5°; O4-C5-C7-Br8 81°     0.13
4          C2-C3-O4-C5 180°; C3-O4-C5-O6 0°; O4-C5-C7-Br8 -180°  0.53
5          C2-C3-O4-C5 -81°; C3-O4-C5-O6 -4°; O4-C5-C7-Br8 165°  0.57

C#CCOC(=O)CC(F)(F)F:

conformer  shape                                                                  ΔE (kcal/mol)
1          C2-C3-O4-C5 179°; C3-O4-C5-O6 0°; O4-C5-C7-C8 -176°; C5-C7-C8-F9 179°  0.00
2          C2-C3-O4-C5 81°; C3-O4-C5-O6 3°; O4-C5-C7-C8 -173°; C5-C7-C8-F9 59°    0.03
3          C2-C3-O4-C5 -81°; C3-O4-C5-O6 0°; O4-C5-C7-C8 83°; C5-C7-C8-F9 176°    0.19
4          C2-C3-O4-C5 80°; C3-O4-C5-O6 4°; O4-C5-C7-C8 98°; C5-C7-C8-F9 -60°     0.37